# Conformers, calculated (isolated molecules, atoms numbered as in the SMILES, hydrogens last, ±0.1 kcal/mol)

## OCCc1ncc2c(Oc3nnns3)cccc2n1

{"conformer": "1", "shape": "H20-O1-C2-C3 64°; O1-C2-C3-C4 -66°; C2-C3-C4-N5 -168°; C7-C8-O9-C10 123°; C8-O9-C10-N11 -4°; hydrogen bond O1-H···N19 2.13 Å", "delta_e_kcal_per_mol": 0.00}
{"conformer": "2", "shape": "H20-O1-C2-C3 63°; O1-C2-C3-C4 -66°; C2-C3-C4-N5 -168°; C7-C8-O9-C10 -129°; C8-O9-C10-N11 3°; hydrogen bond O1-H···N19 2.12 Å", "delta_e_kcal_per_mol": 0.04}
{"conformer": "3", "shape": "H20-O1-C2-C3 -57°; O1-C2-C3-C4 72°; C2-C3-C4-N5 -35°; C7-C8-O9-C10 81°; C8-O9-C10-N11 1°; hydrogen bond O1-H···N5 2.07 Å", "delta_e_kcal_per_mol": 0.17}
{"conformer": "4", "shape": "H20-O1-C2-C3 -53°; O1-C2-C3-C4 72°; C2-C3-C4-N5 -42°; C7-C8-O9-C10 125°; C8-O9-C10-N11 -5°; hydrogen bond O1-H···N5 2.06 Å", "delta_e_kcal_per_mol": 0.48}
{"conformer": "5", "shape": "H20-O1-C2-C3 52°; O1-C2-C3-C4 -73°; C2-C3-C4-N5 44°; C7-C8-O9-C10 127°; C8-O9-C10-N11 -3°; hydrogen bond O1-H···N5 2.06 Å", "delta_e_kcal_per_mol": 0.49}

## CS(=O)(=O)[C@H](Cl)Cc1ccc(OC(F)(F)F)o1

{"conformer": "1", "shape": "C1-S2-C5-Cl6 -56°; S2-C5-C7-C8 -175°; C5-C7-C8-C9 -120°; C10-C11-O12-C13 82°; C11-O12-C13-F14 174°", "delta_e_kcal_per_mol": 0.00}
{"conformer": "2", "shape": "C1-S2-C5-Cl6 -55°; S2-C5-C7-C8 -175°; C5-C7-C8-C9 -116°; C10-C11-O12-C13 0°; C11-O12-C13-F14 180°", "delta_e_kcal_per_mol": 0.96}
{"conformer": "3", "shape": "C1-S2-C5-Cl6 47°; S2-C5-C7-C8 59°; C5-C7-C8-C9 -103°; C10-C11-O12-C13 -3°; C11-O12-C13-F14 -60°", "delta_e_kcal_per_mol": 2.23}
{"conformer": "4", "shape": "C1-S2-C5-Cl6 -54°; S2-C5-C7-C8 -168°; C5-C7-C8-C9 97°; C10-C11-O12-C13 -3°; C11-O12-C13-F14 61°", "delta_e_kcal_per_mol": 2.24}
{"conformer": "5", "shape": "C1-S2-C5-Cl6 -54°; S2-C5-C7-C8 -174°; C5-C7-C8-C9 -117°; C10-C11-O12-C13 179°; C11-O12-C13-F14 -180°", "delta_e_kcal_per_mol": 2.34}

## CO[C@H](C)[C@]1(NN)CNC[C@H](N)[C@H]1/N=N/[C@@H]1CCNC[C@H]1N(C)C

{"conformer": "1", "shape": "C1-O2-C3-C4 -92°; O2-C3-C5-N6 179°; C3-C5-N6-N7 170°; C5-N6-N7-H33 -84°; C10-C11-N12-H41 -70°; hydrogen bond N7-H···N9 2.26 Å", "delta_e_kcal_per_mol": 0.00}
{"conformer": "2", "shape": "C1-O2-C3-C4 -75°; O2-C3-C5-N6 -61°; C3-C5-N6-N7 174°; C5-N6-N7-H33 154°; C10-C11-N12-H41 52°", "delta_e_kcal_per_mol": 1.73}
{"conformer": "3", "shape": "C1-O2-C3-C4 -66°; O2-C3-C5-N6 -40°; C3-C5-N6-N7 -52°; C5-N6-N7-H33 93°; C10-C11-N12-H41 -177°", "delta_e_kcal_per_mol": 2.59}
{"conformer": "4", "shape": "C1-O2-C3-C4 -65°; O2-C3-C5-N6 -46°; C3-C5-N6-N7 -54°; C5-N6-N7-H33 -154°; C10-C11-N12-H41 172°", "delta_e_kcal_per_mol": 3.02}
{"conformer": "5", "shape": "C1-O2-C3-C4 -86°; O2-C3-C5-N6 166°; C3-C5-N6-N7 54°; C5-N6-N7-H33 81°; C10-C11-N12-H41 -48°; C3 on C5 axial; N6 on C5 equatorial; N12 on C11 axial; N14 on C13 axial; N15 on C16 axial; N22 on C21 axial; hydrogen bond N7-H···N15 2.27 Å; hydrogen bond N12-H···O2 2.05 Å", "delta_e_kcal_per_mol": 4.16}

## CO[C@H](C)[C@]1(NN)CNC[C@H](N)[C@H]1/N=N/[C@@H]1CCNC[C@@H]1N(C)C

{"conformer": "1", "shape": "C1-O2-C3-C4 -69°; O2-C3-C5-N6 -46°; C3-C5-N6-N7 -47°; C5-N6-N7-H33 -154°; C10-C11-N12-H41 64°; C3 on C5 equatorial; N6 on C5 axial; N12 on C11 equatorial; N14 on C13 equatorial; N15 on C16 equatorial; N22 on C21 axial", "delta_e_kcal_per_mol": 0.00}
{"conformer": "2", "shape": "C1-O2-C3-C4 -79°; O2-C3-C5-N6 76°; C3-C5-N6-N7 -52°; C5-N6-N7-H33 24°; C10-C11-N12-H41 68°; C3 on C5 equatorial; N6 on C5 axial; N12 on C11 equatorial; N14 on C13 equatorial; N15 on C16 equatorial; N22 on C21 axial; hydrogen bond N7-H···O2 2.09 Å", "delta_e_kcal_per_mol": 2.89}
{"conformer": "3", "shape": "C1-O2-C3-C4 -154°; O2-C3-C5-N6 -72°; C3-C5-N6-N7 -74°; C5-N6-N7-H33 154°; C10-C11-N12-H41 173°; C3 on C5 equatorial; N6 on C5 axial; N12 on C11 equatorial; N14 on C13 equatorial; N15 on C16 equatorial; N22 on C21 axial", "delta_e_kcal_per_mol": 3.42}
{"conformer": "4", "shape": "C1-O2-C3-C4 -64°; O2-C3-C5-N6 -40°; C3-C5-N6-N7 -42°; C5-N6-N7-H33 43°; C10-C11-N12-H41 175°; C3 on C5 equatorial; N6 on C5 axial; N12 on C11 equatorial; N14 on C13 equatorial; N15 on C16 equatorial; N22 on C21 axial; hydrogen bond N6-H···N15 2.19 Å; hydrogen bond N7-H···O2 2.27 Å", "delta_e_kcal_per_mol": 4.57}
{"conformer": "5", "shape": "C1-O2-C3-C4 -87°; O2-C3-C5-N6 177°; C3-C5-N6-N7 52°; C5-N6-N7-H33 -151°; C10-C11-N12-H41 178°; C3 on C5 equatorial; N6 on C5 axial; N12 on C11 equatorial; N14 on C13 equatorial; N15 on C16 equatorial; N22 on C21 axial", "delta_e_kcal_per_mol": 5.10}

## CC[C@@H]1C=C[C@H](c2ccc(Cl)cc2)C=C1

{"conformer": "1", "shape": "C1-C2-C3-C4 63°; C5-C6-C7-C8 -62°", "delta_e_kcal_per_mol": 0.00}
{"conformer": "2", "shape": "C1-C2-C3-C4 -64°; C5-C6-C7-C8 -62°", "delta_e_kcal_per_mol": 0.59}

## O=C(N[C@H]1CCCCO1)n1ccnc1

{"conformer": "1", "shape": "O1-C2-N3-C4 -13°; C2-N3-C4-C5 154°; O1-C2-N10-C11 -169°; N3 on C4 equatorial", "delta_e_kcal_per_mol": 0.00}
{"conformer": "2", "shape": "O1-C2-N3-C4 -6°; C2-N3-C4-C5 80°; O1-C2-N10-C11 6°; N3 on C4 equatorial", "delta_e_kcal_per_mol": 0.79}
{"conformer": "3", "shape": "O1-C2-N3-C4 133°; C2-N3-C4-C5 177°; O1-C2-N10-C11 -25°; N3 on C4 equatorial", "delta_e_kcal_per_mol": 3.08}
{"conformer": "4", "shape": "O1-C2-N3-C4 -10°; C2-N3-C4-C5 70°; O1-C2-N10-C11 -169°", "delta_e_kcal_per_mol": 5.43}
{"conformer": "5", "shape": "O1-C2-N3-C4 -8°; C2-N3-C4-C5 80°; O1-C2-N10-C11 -171°", "delta_e_kcal_per_mol": 5.64}